Dissociation curves of CS(=O)(=O)C=O and C1CO1, S···O, computed (isolated molecules, molecules kept rigid in the shapes that they have in contact, zero with the same shapes far apart, from a machine-learned potential, ±0.1 kcal/mol)

distance (Å): energy (kcal/mol)
3.00: -4.2
3.20: -6.9
3.40: -7.5
3.60: -7.1
3.80: -6.4
4.10: -5.0
4.40: -3.9
4.90: -2.5
5.40: -1.6
6.40: -0.7
7.40: -0.4
9.40: -0.1